# Conformers (calculated, gas phase, atoms numbered as in the SMILES, hydrogens last, from a machine-learned potential, ±0.4 kJ/mol)

## CS(=O)(=O)c1cc(Cl)ccc1Cl

conformer  shape              energy above the lowest (kJ/mol)
1          C1-S2-C5-C6 -114°  0.00
2          C1-S2-C5-C6 -1°    17.57

18
CS(=O)(=O)c1cc(Cl)ccc1Cl conformer 1, 0.00 kJ/mol
C 0.175 -2.472 1.127
S -1.095 -1.584 0.286
O -2.111 -1.270 1.246
O -1.430 -2.283 -0.914
C -0.319 -0.040 -0.148
C -0.817 1.098 0.480
C -0.290 2.341 0.165
Cl -0.911 3.750 0.943
C 0.732 2.466 -0.767
C 1.231 1.330 -1.389
C 0.708 0.078 -1.087
Cl 1.381 -1.289 -1.896
H 0.460 -1.917 2.016
H 1.015 -2.625 0.457
H -0.274 -3.426 1.399
H -1.615 0.995 1.200
H 1.133 3.440 -1.002
H 2.025 1.407 -2.116

18
CS(=O)(=O)c1cc(Cl)ccc1Cl conformer 2, 17.57 kJ/mol
C 0.815 2.517 -0.656
S 1.280 0.890 -1.163
O 0.935 0.758 -2.545
O 2.625 0.674 -0.726
C 0.224 -0.200 -0.228
C -0.706 0.304 0.677
C -1.508 -0.568 1.399
Cl -2.656 0.075 2.516
C -1.397 -1.940 1.235
C -0.471 -2.442 0.331
C 0.339 -1.582 -0.400
Cl 1.467 -2.266 -1.502
H -0.217 2.718 -0.925
H 1.006 2.655 0.403
H 1.479 3.154 -1.238
H -0.820 1.365 0.832
H -2.026 -2.607 1.805
H -0.369 -3.506 0.185

## CP(C)[C@@H](O)/C=C/S(C)(=O)=O

conformer  shape                                                                      energy above the lowest (kJ/mol)
1          C1-P2-C4-O5 -78°; P2-C4-O5-H19 -45°; P2-C4-C6-C7 -109°; C6-C7-S8-C9 114°   0.00
2          C1-P2-C4-O5 52°; P2-C4-O5-H19 -172°; P2-C4-C6-C7 -112°; C6-C7-S8-C9 -112°  2.34
3          C1-P2-C4-O5 49°; P2-C4-O5-H19 -60°; P2-C4-C6-C7 -118°; C6-C7-S8-C9 114°    2.64
4          C1-P2-C4-O5 177°; P2-C4-O5-H19 -47°; P2-C4-C6-C7 -116°; C6-C7-S8-C9 -116°  2.87

## CP(C)[C@@H](O)/C=C\S(C)(=O)=O

conformer  shape                                                                                                     energy above the lowest (kJ/mol)
1          C1-P2-C4-O5 48°; P2-C4-O5-H19 70°; P2-C4-C6-C7 -116°; C6-C7-S8-C9 -80°; hydrogen bond O5-H···O11 1.83 Å   0.00
2          C1-P2-C4-O5 -50°; P2-C4-O5-H19 176°; P2-C4-C6-C7 -130°; C6-C7-S8-C9 78°; hydrogen bond O5-H···O11 1.83 Å  4.20
3          C1-P2-C4-O5 170°; P2-C4-O5-H19 63°; P2-C4-C6-C7 -105°; C6-C7-S8-C9 -81°; hydrogen bond O5-H···O11 1.84 Å  8.38
4          C1-P2-C4-O5 -77°; P2-C4-O5-H19 -47°; P2-C4-C6-C7 95°; C6-C7-S8-C9 118°                                    9.54
5          C1-P2-C4-O5 -52°; P2-C4-O5-H19 79°; P2-C4-C6-C7 -109°; C6-C7-S8-C9 137°; hydrogen bond O5-H···O10 1.77 Å  12.29

## C[C@@H](O)[C@@H]1CCCC[C@@H]1N(N)C(C)(C)C

conformer  shape                                                                                                                                     energy above the lowest (kJ/mol)
1          C1-C2-O3-H20 -161°; C1-C2-C4-C5 -46°; C8-C9-N10-N11 -36°; C9-N10-N11-H31 -156°; C9-N10-C12-C13 65°; C2 on C4 axial; N10 on C9 equatorial  0.00
2          C1-C2-O3-H20 175°; C1-C2-C4-C5 -63°; C8-C9-N10-N11 -32°; C9-N10-N11-H31 41°; C9-N10-C12-C13 -62°; C2 on C4 equatorial; N10 on C9 axial    4.04
3          C1-C2-O3-H20 90°; C1-C2-C4-C5 74°; C8-C9-N10-N11 -19°; C9-N10-N11-H31 90°; C9-N10-C12-C13 178°; C2 on C4 axial; N10 on C9 equatorial      12.72
4          C1-C2-O3-H20 -44°; C1-C2-C4-C5 -55°; C8-C9-N10-N11 -25°; C9-N10-N11-H31 47°; C9-N10-C12-C13 61°; C2 on C4 axial; N10 on C9 equatorial     14.74
5          C1-C2-O3-H20 48°; C1-C2-C4-C5 -56°; C8-C9-N10-N11 -26°; C9-N10-N11-H31 -70°; C9-N10-C12-C13 177°; C2 on C4 axial; N10 on C9 equatorial    17.31